Proton affinities (calculated, gas phase, 298.15 K, from a machine-learned potential, ±0.5 kcal/mol)

CC(=O)N1CCC(N(C)C)CC1

ion formed: atom; proton affinity (kcal/mol)
- CC(=O)N1CCC([NH+](C)C)CC1: N; 229.2
- CC(=[OH+])N1CCC(N(C)C)CC1: O; 222.1

N#Cc1cccc(Br)c1

- [NH+]#Cc1cccc(Br)c1: N; 191.0

CC(=O)Nc1ccnc([N+](=O)[O-])n1

- CC(=O)Nc1cc[nH+]c([N+](=O)[O-])n1: N; 211.6
- CC(=O)Nc1ccnc([N+](=O)[O-])[nH+]1: N; 209.1
- CC(=[OH+])Nc1ccnc([N+](=O)[O-])n1: O; 205.3

CC(=O)C1=CCCS1(=O)=O

- CC(=[OH+])C1=CCCS1(=O)=O: O; 199.7
- CC(=O)C1=CCCS1(=O)=[OH+]: O; 198.0